Computed enthalpies of isomers (gas phase, 298.15 K):

C5H9F2NO2S (±0.009 eV)

isomer: enthalpy above the lowest of these (eV)
CS(=O)(=O)[C@@H]1NC[C@H](F)[C@H]1F: 0.000
CS(=O)(=O)[C@@H]1NC[C@@H](F)[C@@H]1F: 0.015
CS(=O)(=O)[C@@H]1NC[C@@H](F)[C@H]1F: 0.035
CS(=O)(=O)[C@@H]1NC[C@H](F)[C@@H]1F: 0.140

C6H7F3O (±0.009 eV)

CC(=O)/C(C)=C/C(F)(F)F: 0.000
CC(=O)/C(C)=C\C(F)(F)F: 0.127

C6H9NO3S (±0.009 eV)

CC(=O)NCOC(=O)/C=C\S: 0.000
CC(=O)NCOC(=O)/C=C/S: 0.059

C7H9NO2S (±0.02 eV)

O=C(CO)NCc1cccs1: 0.000
Cc1ccc(S(N)(=O)=O)cc1: 0.021
Cc1ccncc1S(C)(=O)=O: 0.487
CC(=O)c1oc(S)cc1CN: 0.709
CS(=O)(=O)/C(=C/C#N)C1CC1: 2.077

C12H18N4O2S (±0.013 eV)

CS[C@@H]1C[C@H](NC(C)=O)CC[C@H]1C(=O)n1cncn1: 0.000
CS[C@@H]1C[C@@H](NC(C)=O)CC[C@@H]1C(=O)n1cncn1: 0.010
CS[C@@H]1C[C@@H](NC(C)=O)CC[C@H]1C(=O)n1cncn1: 0.053
CS[C@@H]1C[C@H](NC(C)=O)CC[C@@H]1C(=O)n1cncn1: 0.231

C17H29FO (±0.013 eV)

O[C@@H](C1CCCCC1)[C@@H]1CC[C@H]2CCC[C@@H](F)[C@@H]2C1: 0.000
O[C@@H](C1CCCCC1)[C@@H]1CC[C@@H]2CCC[C@@H](F)[C@@H]2C1: 0.072
O[C@@H](C1CCCCC1)[C@@H]1CC[C@@H]2CCC[C@H](F)[C@H]2C1: 0.201
O[C@@H](C1CCCCC1)[C@@H]1CC[C@@H]2CCC[C@@H](F)[C@H]2C1: 0.224

C11H11FO2S (±0.011 eV)

C=C(/C=C/c1ccc(F)cc1)S(C)(=O)=O: 0.000
C=C(/C=C\c1ccc(F)cc1)S(C)(=O)=O: 0.157

C9H17NO (±0.009 eV)

CC[C@@H]1CC[C@@H](NC(C)=O)C1: 0.000
CC[C@@H]1CC[C@H](NC(C)=O)C1: 0.001